Conformers of OCc1ccc(Oc2ccccc2)s1, calculated (isolated molecules, atoms numbered as in the SMILES, hydrogens last, machine-learned potential, ±0.004 eV):

| conformer | shape | relative energy (eV) |
| --- | --- | --- |
| 1 | H15-O1-C2-C3 -51°; O1-C2-C3-C4 114°; C5-C6-O7-C8 -103°; C6-O7-C8-C9 9° | 0.000 |
| 2 | H15-O1-C2-C3 -52°; O1-C2-C3-C4 -89°; C5-C6-O7-C8 -104°; C6-O7-C8-C9 10° | 0.032 |
| 3 | H15-O1-C2-C3 -49°; O1-C2-C3-C4 113°; C5-C6-O7-C8 10°; C6-O7-C8-C9 71° | 0.037 |
| 4 | H15-O1-C2-C3 -50°; O1-C2-C3-C4 -90°; C5-C6-O7-C8 -8°; C6-O7-C8-C9 111° | 0.076 |
| 5 | H15-O1-C2-C3 175°; O1-C2-C3-C4 -7°; C5-C6-O7-C8 102°; C6-O7-C8-C9 171° | 0.088 |